**Bond strengths, computed (gas phase, 298.15 K, from a machine-learned potential, ±0.6 kcal/mol)**

O=C(NCC1CC1)c1cccc(C(F)(F)F)c1

bond: radicals formed | bond dissociation enthalpy (kcal/mol)
C-F: O=C(NCC1CC1)c1cccc([C](F)F)c1 + fluorine atom, [F] | 119.3
C-H: O=C(NCC1CC1)c1cc[c]c(C(F)(F)F)c1 + hydrogen atom, [H] | 114.3
C-H: O=C(NCC1CC1)c1c[c]cc(C(F)(F)F)c1 + hydrogen atom, [H] | 113.3
C-H: O=C(NCC1CC1)c1[c]c(C(F)(F)F)ccc1 + hydrogen atom, [H] | 112.0
C-H: O=C(NCC1CC1)c1[c]ccc(C(F)(F)F)c1 + hydrogen atom, [H] | 111.6
C-C: O=C(NCC1CC1)c1c[c]ccc1 + F[C](F)F | 110.3
C-H: O=C(NCC1[CH]C1)c1cccc(C(F)(F)F)c1 + hydrogen atom, [H] | 109.0
C-H: O=C(NC[C]1CC1)c1cccc(C(F)(F)F)c1 + hydrogen atom, [H] | 106.7
N-H: O=C([N]CC1CC1)c1cccc(C(F)(F)F)c1 + hydrogen atom, [H] | 106.3
C-C: O=[C]NCC1CC1 + FC(F)(F)c1c[c]ccc1 | 101.2
C-N: O=[C]c1cccc(C(F)(F)F)c1 + [NH]CC1CC1 | 97.3
C-N: [NH]C(=O)c1cccc(C(F)(F)F)c1 + [CH2]C1CC1 | 92.7
C-C: [CH2]NC(=O)c1cccc(C(F)(F)F)c1 + [CH]1CC1 | 92.4
C-H: O=C(N[CH]C1CC1)c1cccc(C(F)(F)F)c1 + hydrogen atom, [H] | 91.9

O=C(NCC1CC1)c1cccc(CO)c1

C-H: O=C(NCC1CC1)c1cc[c]c(CO)c1 + hydrogen atom, [H] | 112.8
C-H: O=C(NCC1CC1)c1c[c]cc(CO)c1 + hydrogen atom, [H] | 112.7
C-H: O=C(NCC1CC1)c1[c]c(CO)ccc1 + hydrogen atom, [H] | 111.2
C-H: O=C(NCC1CC1)c1[c]ccc(CO)c1 + hydrogen atom, [H] | 110.8
C-H: O=C(NCC1[CH]C1)c1cccc(CO)c1 + hydrogen atom, [H] | 108.8
C-H: O=C(NC[C]1CC1)c1cccc(CO)c1 + hydrogen atom, [H] | 106.6
N-H: O=C([N]CC1CC1)c1cccc(CO)c1 + hydrogen atom, [H] | 106.4
O-H: [O]Cc1cccc(C(=O)NCC2CC2)c1 + hydrogen atom, [H] | 104.9
C-C: O=[C]NCC1CC1 + OCc1c[c]ccc1 | 100.9
C-C: O=C(NCC1CC1)c1c[c]ccc1 + [CH2]O | 99.4
C-N: O=[C]c1cccc(CO)c1 + [NH]CC1CC1 | 96.4
C-N: [NH]C(=O)c1cccc(CO)c1 + [CH2]C1CC1 | 92.1
C-C: [CH2]NC(=O)c1cccc(CO)c1 + [CH]1CC1 | 92.1
C-H: O=C(N[CH]C1CC1)c1cccc(CO)c1 + hydrogen atom, [H] | 92.0
C-H: O=C(NCC1CC1)c1cccc([CH]O)c1 + hydrogen atom, [H] | 83.0
C-O: [CH2]c1cccc(C(=O)NCC2CC2)c1 + hydroxyl radical, [OH] | 81.5

O=C(NCC1CC1)c1cccc(Cl)c1

C-H: O=C(NCC1CC1)c1cc[c]c(Cl)c1 + hydrogen atom, [H] | 114.6
C-H: O=C(NCC1CC1)c1c[c]cc(Cl)c1 + hydrogen atom, [H] | 113.0
C-H: O=C(NCC1CC1)c1[c]c(Cl)ccc1 + hydrogen atom, [H] | 112.6
C-H: O=C(NCC1CC1)c1[c]ccc(Cl)c1 + hydrogen atom, [H] | 111.7
C-H: O=C(NCC1[CH]C1)c1cccc(Cl)c1 + hydrogen atom, [H] | 108.8
C-H: O=C(NC[C]1CC1)c1cccc(Cl)c1 + hydrogen atom, [H] | 106.8
N-H: O=C([N]CC1CC1)c1cccc(Cl)c1 + hydrogen atom, [H] | 106.2
C-C: O=[C]NCC1CC1 + Clc1c[c]ccc1 | 100.8
C-N: O=[C]c1cccc(Cl)c1 + [NH]CC1CC1 | 96.9
C-Cl: O=C(NCC1CC1)c1c[c]ccc1 + chlorine atom, [Cl] | 96.8
C-N: [NH]C(=O)c1cccc(Cl)c1 + [CH2]C1CC1 | 92.5
C-C: [CH2]NC(=O)c1cccc(Cl)c1 + [CH]1CC1 | 92.4
C-H: O=C(N[CH]C1CC1)c1cccc(Cl)c1 + hydrogen atom, [H] | 92.0

O=C(NCC1CC1)c1cccc(O)c1

C-H: O=C(NCC1CC1)c1cc[c]c(O)c1 + hydrogen atom, [H] | 114.3
C-H: O=C(NCC1CC1)c1c[c]cc(O)c1 + hydrogen atom, [H] | 112.8
C-H: O=C(NCC1CC1)c1[c]c(O)ccc1 + hydrogen atom, [H] | 112.6
C-O: O=C(NCC1CC1)c1c[c]ccc1 + hydroxyl radical, [OH] | 112.2
C-H: O=C(NCC1CC1)c1[c]ccc(O)c1 + hydrogen atom, [H] | 111.8
C-H: O=C(NCC1[CH]C1)c1cccc(O)c1 + hydrogen atom, [H] | 109.0
C-H: O=C(NC[C]1CC1)c1cccc(O)c1 + hydrogen atom, [H] | 106.7
N-H: O=C([N]CC1CC1)c1cccc(O)c1 + hydrogen atom, [H] | 106.2
C-C: O=[C]NCC1CC1 + Oc1c[c]ccc1 | 101.5
C-N: O=[C]c1cccc(O)c1 + [NH]CC1CC1 | 96.7
C-N: [NH]C(=O)c1cccc(O)c1 + [CH2]C1CC1 | 92.4
C-C: [CH2]NC(=O)c1cccc(O)c1 + [CH]1CC1 | 92.2
C-H: O=C(N[CH]C1CC1)c1cccc(O)c1 + hydrogen atom, [H] | 91.9
O-H: [O]c1cccc(C(=O)NCC2CC2)c1 + hydrogen atom, [H] | 88.3

O=C(NCC1CC1)c1cccc(S)c1

C-H: O=C(NCC1CC1)c1cc[c]c(S)c1 + hydrogen atom, [H] | 113.6
C-H: O=C(NCC1CC1)c1c[c]cc(S)c1 + hydrogen atom, [H] | 112.8
C-H: O=C(NCC1CC1)c1[c]c(S)ccc1 + hydrogen atom, [H] | 111.4
C-H: O=C(NCC1CC1)c1[c]ccc(S)c1 + hydrogen atom, [H] | 111.3
C-H: O=C(NCC1[CH]C1)c1cccc(S)c1 + hydrogen atom, [H] | 108.9
C-H: O=C(NC[C]1CC1)c1cccc(S)c1 + hydrogen atom, [H] | 106.6
N-H: O=C([N]CC1CC1)c1cccc(S)c1 + hydrogen atom, [H] | 106.1
C-C: O=[C]NCC1CC1 + Sc1c[c]ccc1 | 100.9
C-N: O=[C]c1cccc(S)c1 + [NH]CC1CC1 | 96.6
C-N: [NH]C(=O)c1cccc(S)c1 + [CH2]C1CC1 | 92.3
C-C: [CH2]NC(=O)c1cccc(S)c1 + [CH]1CC1 | 92.2
C-H: O=C(N[CH]C1CC1)c1cccc(S)c1 + hydrogen atom, [H] | 92.1
C-S: O=C(NCC1CC1)c1c[c]ccc1 + sulfanyl radical, [SH] | 87.9
S-H: O=C(NCC1CC1)c1cccc([S])c1 + hydrogen atom, [H] | 80.5

O=C(NCCO)c1cccc(-c2ccccc2)c1

C-C: O=C(NCCO)c1c[c]ccc1 + phenyl radical, [c]1ccccc1 | 118.4
C-H: O=C(NCCO)c1cccc(-c2cc[c]cc2)c1 + hydrogen atom, [H] | 113.0
C-H: O=C(NCCO)c1c[c]cc(-c2ccccc2)c1 + hydrogen atom, [H] | 112.9
C-H: O=C(NCCO)c1cc[c]c(-c2ccccc2)c1 + hydrogen atom, [H] | 112.8
C-H: O=C(NCCO)c1cccc(-c2c[c]ccc2)c1 + hydrogen atom, [H] | 112.7
C-H: O=C(NCCO)c1cccc(-c2[c]cccc2)c1 + hydrogen atom, [H] | 112.4
C-H: O=C(NCCO)c1[c]ccc(-c2ccccc2)c1 + hydrogen atom, [H] | 111.0
C-H: O=C(NCCO)c1[c]c(-c2ccccc2)ccc1 + hydrogen atom, [H] | 110.6
O-H: [O]CCNC(=O)c1cccc(-c2ccccc2)c1 + hydrogen atom, [H] | 105.8
N-H: O=C([N]CCO)c1cccc(-c2ccccc2)c1 + hydrogen atom, [H] | 105.7
C-C: O=[C]NCCO + [c]1cccc(-c2ccccc2)c1 | 102.1
C-N: [NH]C(=O)c1cccc(-c2ccccc2)c1 + [CH2]CO | 96.8
C-O: [CH2]CNC(=O)c1cccc(-c2ccccc2)c1 + hydroxyl radical, [OH] | 96.7
C-N: O=[C]c1cccc(-c2ccccc2)c1 + [NH]CCO | 96.6
C-H: O=C(N[CH]CO)c1cccc(-c2ccccc2)c1 + hydrogen atom, [H] | 93.1
C-H: O=C(NC[CH]O)c1cccc(-c2ccccc2)c1 + hydrogen atom, [H] | 92.4
C-C: [CH2]NC(=O)c1cccc(-c2ccccc2)c1 + [CH2]O | 82.0